## Computed conformers (isolated molecules, atoms numbered as in the SMILES, hydrogens last, ±0.1 kcal/mol)

### O=C(CCCO)O/N=C\c1ccco1

| conformer | shape | ΔE (kcal/mol) |
| --- | --- | --- |
| 1 | O1-C2-C3-C4 78°; C2-C3-C4-C5 67°; C3-C4-C5-O6 61°; C4-C5-O6-H21 -75°; O1-C2-O7-N8 -176°; hydrogen bond O6-H···N8 2.08 Å | 0.00 |
| 2 | O1-C2-C3-C4 -3°; C2-C3-C4-C5 -83°; C3-C4-C5-O6 50°; C4-C5-O6-H21 41°; O1-C2-O7-N8 -177°; hydrogen bond O6-H···O1 2.13 Å | 0.13 |
| 3 | O1-C2-C3-C4 12°; C2-C3-C4-C5 81°; C3-C4-C5-O6 -49°; C4-C5-O6-H21 -46°; O1-C2-O7-N8 3°; hydrogen bond O6-H···O1 2.24 Å | 1.08 |
| 4 | O1-C2-C3-C4 -12°; C2-C3-C4-C5 -81°; C3-C4-C5-O6 49°; C4-C5-O6-H21 46°; O1-C2-O7-N8 -1°; hydrogen bond O6-H···O1 2.23 Å | 1.08 |
| 5 | O1-C2-C3-C4 1°; C2-C3-C4-C5 -177°; C3-C4-C5-O6 61°; C4-C5-O6-H21 68°; O1-C2-O7-N8 180° | 1.26 |

### C=CC[C@@H](CS(C)(=O)=O)OC(C)=O

| conformer | shape | ΔE (kcal/mol) |
| --- | --- | --- |
| 1 | C1-C2-C3-C4 120°; C2-C3-C4-C5 -59°; C3-C4-C5-S6 -178°; C4-C5-S6-C7 59°; C3-C4-O10-C11 135° | 0.00 |
| 2 | C1-C2-C3-C4 -117°; C2-C3-C4-C5 70°; C3-C4-C5-S6 -171°; C4-C5-S6-C7 -82°; C3-C4-O10-C11 81° | 0.72 |
| 3 | C1-C2-C3-C4 118°; C2-C3-C4-C5 -60°; C3-C4-C5-S6 -173°; C4-C5-S6-C7 -85°; C3-C4-O10-C11 81° | 1.01 |
| 4 | C1-C2-C3-C4 116°; C2-C3-C4-C5 -177°; C3-C4-C5-S6 -155°; C4-C5-S6-C7 -55°; C3-C4-O10-C11 99° | 1.15 |
| 5 | C1-C2-C3-C4 -111°; C2-C3-C4-C5 63°; C3-C4-C5-S6 62°; C4-C5-S6-C7 69°; C3-C4-O10-C11 156° | 1.18 |

### COCn1cc(/C=N\O)nn1

| conformer | shape | ΔE (kcal/mol) |
| --- | --- | --- |
| 1 | C1-O2-C3-N4 -68°; O2-C3-N4-C5 -68°; C5-C6-C7-N8 0°; C7-N8-O9-H19 180° | 0.00 |
| 2 | C1-O2-C3-N4 69°; O2-C3-N4-C5 -94°; C5-C6-C7-N8 0°; C7-N8-O9-H19 -179° | 1.74 |
| 3 | C1-O2-C3-N4 -179°; O2-C3-N4-C5 72°; C5-C6-C7-N8 1°; C7-N8-O9-H19 -180° | 2.82 |
| 4 | C1-O2-C3-N4 68°; O2-C3-N4-C5 65°; C5-C6-C7-N8 -179°; C7-N8-O9-H19 0°; hydrogen bond O9-H···N10 1.83 Å | 3.23 |

### O=CCCc1ccco1

| conformer | shape | ΔE (kcal/mol) |
| --- | --- | --- |
| 1 | O1-C2-C3-C4 0°; C2-C3-C4-C5 180°; C3-C4-C5-C6 115° | 0.00 |
| 2 | O1-C2-C3-C4 -9°; C2-C3-C4-C5 -75°; C3-C4-C5-C6 99° | 0.29 |
| 3 | O1-C2-C3-C4 120°; C2-C3-C4-C5 175°; C3-C4-C5-C6 114° | 1.31 |
| 4 | O1-C2-C3-C4 137°; C2-C3-C4-C5 -64°; C3-C4-C5-C6 114° | 1.41 |
| 5 | O1-C2-C3-C4 -110°; C2-C3-C4-C5 -65°; C3-C4-C5-C6 -102° | 1.95 |